**Computed enthalpies of homolysis of CC(=O)NCC(C)CCl (isolated molecules, 298.15 K, ±2 kJ/mol)**

bond  radicals formed            enthalpy of homolysis (kJ/mol)
N-H   CC(=O)[N]CC(C)CCl + [H]    450.0
C-H   [CH2]C(CCl)CNC(C)=O + [H]  427.4
C-H   [CH2]C(=O)NCC(C)CCl + [H]  411.7
C-H   CC(=O)NCC(C)[CH]Cl + [H]   410.6
C-N   CC([NH])=O + [CH2]C(C)CCl  407.5
C-N   C[C]=O + CC(C[NH])CCl      407.2
C-H   C[C](CCl)CNC(C)=O + [H]    402.0
C-H   CC(=O)N[CH]C(C)CCl + [H]   394.3
C-C   C[CH]CNC(C)=O + [CH2]Cl    374.1
C-C   CC(=O)NC[CH]CCl + [CH3]    373.2
C-C   [CH3] + CC(CCl)CN[C]=O     370.7
C-Cl  [CH2]C(C)CNC(C)=O + [Cl]   361.5
C-C   [CH2]NC(C)=O + C[CH]CCl    344.5